**Conformers, computed (isolated molecules, atoms numbered as in the SMILES, hydrogens last, ±0.4 kJ/mol)**

**C[S@](=O)c1cccnc1F**

conformer,shape,energy above the lowest (kJ/mol)
1,C1-S2-C4-C5 113°,0.0
2,C1-S2-C4-C5 -122°,17.6

**C[S@](=O)c1ncccc1-c1ccc(C#N)cc1**

conformer,shape,energy above the lowest (kJ/mol)
1,C1-S2-C4-N5 21°; C8-C9-C10-C11 -51°,0.0
2,C1-S2-C4-N5 -49°; C8-C9-C10-C11 56°,4.4
3,C1-S2-C4-N5 -67°; C8-C9-C10-C11 86°,5.8

**C[S@](=O)c1ncccc1-c1ccc(Cl)cc1**

conformer,shape,energy above the lowest (kJ/mol)
1,C1-S2-C4-N5 22°; C8-C9-C10-C11 -51°,0.0
2,C1-S2-C4-N5 -69°; C8-C9-C10-C11 120°,6.5
3,C1-S2-C4-N5 -52°; C8-C9-C10-C11 55°,6.5
4,C1-S2-C4-N5 -74°; C8-C9-C10-C11 -86°,8.1

**C[S@](=O)c1ncccc1-c1cccs1**

conformer,shape,energy above the lowest (kJ/mol)
1,C1-S2-C4-N5 17°; C8-C9-C10-C11 134°,0.0
2,C1-S2-C4-N5 -119°; C8-C9-C10-C11 -130°,7.4
3,C1-S2-C4-N5 -8°; C8-C9-C10-C11 -126°,8.6
4,C1-S2-C4-N5 17°; C8-C9-C10-C11 -48°,8.9

**C[S@](=O)c1ncccc1Br**

conformer,shape,energy above the lowest (kJ/mol)
1,C1-S2-C4-N5 4°,0.0
2,C1-S2-C4-N5 -96°,2.7